**Enthalpies of isomers of C13H26O, calculated (isolated molecules, 298.15 K, from a machine-learned potential, ±3 kJ/mol)**

isomer                               relative enthalpy (kJ/mol)
CCO[C@@H]1CCCCC[C@@H]1C(C)(C)C       63
CC(C)(C)[C@@H]1CCO[C@H](C(C)(C)C)C1  17
CC(C)(C)[C@@H]1CCC[C@H](C(C)(C)C)O1  0